One bond to hydrogen stretched or pressed, computed positions (Å) and forces (kJ/mol/Å, ±0.9). Atoms in the order of the SMILES, hydrogens last

molecule,bond,relaxed length (Å),length (Å),"force on H, away from its neighbour (kJ/mol/Å)",energy above the relaxed shape (kJ/mol)
COCc1cccc([Si](C)(C)C)c1,C1–H15,1.095,1.204,-243.0,14.8
O/C(=C/CCl)Cc1ccc(F)cc1,C6–H19,1.088,1.196,-257.0,15.4
CC[C@H]1CCC=C[C@H]1C(=O)O,C3–H17,1.091,0.962,599.8,34.3
Nc1ccc(C2=C[C@H]2C2CC2)cc1,C3–H16,1.082,1.191,-265.2,15.8

# COCc1cccc([Si](C)(C)C)c1

atom,x (Å),y (Å),z (Å),Fx (kJ/mol/Å),Fy (kJ/mol/Å),Fz (kJ/mol/Å)
C1,2.118,-3.519,0.803,-175.0,-115.5,-28.1
O2,2.040,-2.970,2.100,-5.9,-10.6,-15.5
C3,0.913,-2.131,2.255,-0.6,3.7,-1.0
C4,1.008,-0.859,1.449,3.2,-0.6,3.0
C5,2.179,-0.100,1.495,-1.2,1.3,-3.1
C6,2.277,1.074,0.762,-1.2,-2.9,1.9
C7,1.202,1.506,-0.013,-2.7,-2.2,0.7
C8,0.014,0.772,-0.076,2.1,0.3,0.7
Si9,-1.448,1.324,-1.109,0.4,-0.8,-1.4
C10,-2.938,1.518,0.002,2.3,3.3,0.2
C11,-1.807,0.024,-2.404,0.0,0.8,2.1
C12,-1.047,2.951,-1.933,-2.1,-1.4,0.1
C13,-0.051,-0.419,0.665,-1.2,1.4,-1.5
H14,2.202,-2.741,0.041,-10.1,-4.9,-1.6
H15,1.148,-4.192,0.565,195.9,136.6,45.1
H16,3.004,-4.146,0.775,-7.1,-6.9,0.0
H17,-0.003,-2.671,1.983,1.8,-1.1,-0.2
H18,0.867,-1.900,3.318,0.4,-0.2,0.3
H19,3.011,-0.446,2.094,0.5,-0.2,0.2
H20,3.186,1.657,0.796,1.5,1.0,0.2
H21,1.297,2.426,-0.575,0.1,1.8,-0.7
H22,-2.754,2.266,0.774,-0.4,-1.2,-1.1
H23,-3.813,1.829,-0.569,-1.2,-0.1,-0.5
H24,-3.181,0.579,0.500,-0.6,-1.8,1.3
H25,-2.022,-0.941,-1.942,0.0,-0.8,0.6
H26,-0.955,-0.110,-3.070,0.9,0.1,-0.9
H27,-2.671,0.302,-3.009,-0.9,0.4,-0.8
H28,-1.893,3.288,-2.534,0.4,-0.3,0.0
H29,-0.185,2.863,-2.595,0.6,-0.1,-0.8
H30,-0.832,3.727,-1.199,0.4,1.5,1.0
H31,-0.952,-1.024,0.631,-0.2,-0.6,0.0

# O/C(=C/CCl)Cc1ccc(F)cc1

atom,x (Å),y (Å),z (Å),Fx (kJ/mol/Å),Fy (kJ/mol/Å),Fz (kJ/mol/Å)
O1,1.440,-1.807,-0.643,0.6,-0.1,2.6
C2,1.657,-0.474,-0.454,2.2,12.6,-1.6
C3,2.427,0.177,-1.331,-0.4,2.9,1.1
C4,2.780,1.612,-1.221,2.4,-1.0,-3.1
Cl5,1.584,2.673,-2.081,0.5,-0.1,0.4
C6,0.982,0.119,0.749,38.8,223.3,13.0
C7,-0.508,-0.124,0.704,0.8,8.3,-0.3
C8,-1.284,0.493,-0.281,-0.9,-1.8,0.7
C9,-2.649,0.260,-0.359,0.2,0.3,-3.2
C10,-3.228,-0.604,0.556,-2.2,-0.7,0.2
F11,-4.548,-0.836,0.480,2.5,0.6,0.8
C12,-2.495,-1.235,1.541,-4.6,-2.4,1.6
C13,-1.126,-0.986,1.607,6.4,1.4,-0.7
H14,0.658,-2.068,-0.147,-1.6,-0.7,0.3
H15,2.789,-0.370,-2.190,0.7,-0.7,-0.9
H16,3.734,1.827,-1.691,-0.4,-0.4,-0.7
H17,2.803,1.975,-0.201,0.8,0.1,-0.1
H18,1.396,-0.342,1.650,1.7,8.6,0.2
H19,1.201,1.293,0.805,-48.4,-252.2,-10.3
H20,-0.809,1.156,-0.993,0.4,0.9,0.1
H21,-3.262,0.730,-1.114,0.4,-0.2,1.3
H22,-2.986,-1.899,2.236,0.9,1.2,-1.3
H23,-0.537,-1.463,2.380,-0.6,0.3,-0.1

# CC[C@H]1CCC=C[C@H]1C(=O)O

atom,x (Å),y (Å),z (Å),Fx (kJ/mol/Å),Fy (kJ/mol/Å),Fz (kJ/mol/Å)
C1,-0.348,-0.532,2.526,2.6,-2.3,2.4
C2,0.190,0.232,1.325,-7.0,10.7,-4.2
C3,0.361,-0.641,0.080,-383.7,408.3,-118.9
C4,-0.942,-1.311,-0.361,-6.2,6.3,-2.9
C5,-2.020,-0.286,-0.694,-2.7,-3.3,-2.5
C6,-1.479,0.836,-1.530,4.9,-0.4,0.4
C7,-0.175,1.048,-1.719,0.1,0.7,-2.8
C8,0.888,0.171,-1.120,-8.3,6.6,-3.0
C9,2.111,0.971,-0.748,0.1,3.0,-1.6
O10,2.232,2.166,-0.807,0.3,-1.7,0.9
O11,3.114,0.166,-0.328,0.7,0.2,1.2
H12,0.268,-1.409,2.736,-1.2,0.1,0.6
H13,-0.348,0.095,3.416,0.1,-0.2,-0.6
H14,-1.369,-0.873,2.364,-1.3,-0.5,-0.3
H15,1.161,0.660,1.586,0.7,-0.5,0.2
H16,-0.462,1.078,1.096,0.7,0.6,1.9
H17,1.007,-1.324,0.283,402.7,-426.2,126.1
H18,-1.296,-1.998,0.407,-0.1,-0.8,1.0
H19,-0.735,-1.913,-1.250,0.3,-0.3,-0.4
H20,-2.847,-0.769,-1.218,0.9,0.7,0.7
H21,-2.450,0.128,0.223,-0.4,0.7,1.2
H22,-2.191,1.512,-1.987,-1.2,0.7,0.0
H23,0.159,1.882,-2.321,-1.0,-0.5,0.7
H24,1.234,-0.547,-1.873,0.5,-0.6,0.3
H25,3.851,0.750,-0.111,-1.4,-1.5,-0.3

# Nc1ccc(C2=C[C@H]2C2CC2)cc1

atom,x (Å),y (Å),z (Å),Fx (kJ/mol/Å),Fy (kJ/mol/Å),Fz (kJ/mol/Å)
N1,4.114,1.815,0.158,2.4,0.2,-0.1
C2,2.898,1.177,0.388,11.4,10.5,7.4
C3,2.138,1.487,1.521,83.0,157.3,163.7
C4,0.902,0.899,1.720,5.1,8.3,7.5
C5,0.382,-0.014,0.795,3.3,-0.3,-2.9
C6,-0.906,-0.627,1.004,-3.8,0.2,3.1
C7,-1.971,-0.817,1.728,2.5,-0.2,-2.7
C8,-1.931,-1.562,0.421,0.0,-4.0,-0.1
C9,-2.807,-1.161,-0.729,3.1,1.5,0.2
C10,-2.604,0.166,-1.396,-1.6,0.4,-0.6
C11,-2.238,-1.101,-2.121,1.0,1.5,3.0
C12,1.145,-0.320,-0.333,1.9,0.8,-0.6
C13,2.386,0.266,-0.537,-5.9,-3.7,-0.1
H14,4.577,2.152,0.986,-2.6,-1.3,-1.6
H15,4.746,1.315,-0.445,-1.8,0.3,1.3
H16,2.561,2.266,2.316,-93.3,-173.0,-178.0
H17,0.324,1.145,2.600,-1.6,-0.1,1.1
H18,-2.540,-0.624,2.617,0.3,0.5,0.1
H19,-1.718,-2.632,0.454,-0.9,2.6,0.1
H20,-3.830,-1.506,-0.661,-2.0,-1.4,0.2
H21,-1.794,0.780,-1.027,0.2,0.2,0.3
H22,-3.472,0.712,-1.732,0.6,-0.5,0.0
H23,-2.861,-1.415,-2.944,-0.8,-0.8,-2.0
H24,-1.187,-1.323,-2.235,-0.3,-0.1,-0.4
H25,0.760,-1.028,-1.054,0.1,-0.1,0.2
H26,2.962,0.019,-1.419,0.2,1.2,1.0